Geometry and vibrations, calculated (gas phase, Å, at the energy minimum):

C=Cc1cccc(C(C)(C)CN(C)C)c1, C14H21N

36
C14H21N
C 2.6622 -0.6605 -0.3977
H -5.1913 -0.4461 2.5251
H -0.4071 -0.2510 -1.9317
H -0.8749 2.0273 -1.3387
H 2.8908 0.3868 -0.2129
H -0.0396 1.6509 -3.6794
C -4.1390 -0.2744 2.6935
H 1.2688 2.7906 -3.3114
H 3.0614 -1.2674 0.4155
H 0.2850 1.8730 -0.0076
H 1.6574 1.1625 -3.8767
C 1.1631 -0.8867 -0.5641
C 0.9841 -0.0178 1.8377
C 0.1863 2.1275 -1.0584
H -1.7287 0.4454 3.8214
H 0.7142 0.7084 3.8377
N 1.0451 1.2889 -1.8804
C 0.2218 0.3209 2.9565
C -1.0145 -0.6655 0.7025
H -3.8515 0.0988 3.6663
H 3.1736 -0.9507 -1.3163
H 2.0539 0.1229 1.8722
C -1.7934 -0.3318 1.8092
C -1.1537 0.1717 2.9483
H 0.4785 3.1686 -1.1884
H 1.5281 -2.7001 -1.6974
H -1.5200 -1.0494 -0.1753
C 0.3757 -0.5095 0.6860
C -3.2478 -0.5189 1.7280
H 1.2051 -2.9766 0.0201
C 0.9264 -2.3774 -0.8465
C 0.6821 -0.1188 -1.8124
H 1.1516 -0.6087 -2.6688
C 0.9749 1.7435 -3.2587
H -3.6092 -0.8946 0.7769
H -0.1196 -2.5818 -1.0741

Harmonic vibrations (cm^-1): 17, 27, 56, 67, 139, 156, 188, 211, 242, 250, 262, 267, 294, 310, 317, 325, 351, 407, 418, 436, 446, 497, 498, 543, 576, 593, 702, 712, 726, 813, 831, 868, 907, 914, 922, 925, 945, 960, 994, 1003, 1015, 1018, 1038, 1046, 1065, 1080, 1111, 1122, 1141, 1172, 1187, 1198, 1212, 1237, 1245, 1301, 1306, 1314, 1337, 1349, 1355, 1398, 1402, 1425, 1437, 1443, 1468, 1473, 1488, 1491, 1494, 1496, 1503, 1509, 1510, 1516, 1518, 1530, 1630, 1645, 1682, 2921, 2931, 2937, 3029, 3035, 3052, 3074, 3085, 3103, 3108, 3115, 3122, 3132, 3148, 3150, 3158, 3166, 3182, 3200, 3213, 3246
Zero-point energy: 838.2 kJ/mol
Entropy at 298.15 K (vibrations below 60 cm^-1 counted as 60): 522.0 J/(mol K)
Rotational constants (GHz): 0.913, 0.373, 0.341

C=Cc1cccc(C(C)C)c1OC, C12H16O

29
C12H16O
C -1.5941 0.8237 -0.7684
H -1.8967 -1.6539 -2.3592
C -0.7857 -0.1980 -0.2757
H 2.8559 -1.9861 0.4089
H 0.2845 3.5281 0.0272
H -2.6142 -1.4744 1.3324
C 2.1250 1.8122 1.0704
H -0.9744 -1.8852 1.8501
H 1.8771 -1.5719 -1.0202
C -2.2319 -1.9723 -1.3724
C 2.2872 -1.1996 -0.0788
C 2.8441 2.9177 0.8530
C -1.2040 2.1569 -0.6749
C -1.2025 -1.6520 -0.2960
O 1.2416 -0.8354 0.8148
H 2.5391 3.6664 0.1348
H -1.9988 -3.1140 1.0946
H 2.9387 -0.3491 -0.2868
H -3.1880 -1.4905 -1.1651
C 0.4345 0.1624 0.3081
H -2.4109 -3.0466 -1.4020
H -2.5422 0.5825 -1.2271
H 2.4889 1.0724 1.7720
C 0.8483 1.4949 0.4163
H -1.8530 2.9343 -1.0525
C -1.7267 -2.0580 1.0832
H 3.7652 3.0915 1.3889
C 0.0015 2.4901 -0.0807
H -0.3086 -2.2462 -0.4946

Harmonic vibrations (cm^-1): 48, 66, 104, 121, 148, 168, 172, 215, 241, 261, 283, 300, 313, 364, 392, 419, 490, 533, 560, 587, 599, 682, 701, 778, 816, 826, 863, 921, 930, 931, 951, 978, 988, 1032, 1045, 1056, 1080, 1121, 1148, 1180, 1184, 1195, 1206, 1239, 1286, 1291, 1307, 1327, 1337, 1374, 1399, 1419, 1445, 1469, 1492, 1495, 1498, 1504, 1508, 1516, 1517, 1520, 1631, 1637, 1678, 3017, 3030, 3034, 3051, 3084, 3102, 3109, 3115, 3128, 3145, 3151, 3175, 3182, 3195, 3207, 3243
Zero-point energy: 657.1 kJ/mol
Entropy at 298.15 K (vibrations below 60 cm^-1 counted as 60): 476.2 J/(mol K)
Rotational constants (GHz): 1.286, 0.606, 0.461